## Computed enthalpies of isomers of C7H7N5S (gas phase, 298.15 K, machine-learned potential, ±0.01 eV)

| isomer | relative enthalpy (eV) |
| --- | --- |
| Cc1csc(/N=C/n2cncn2)n1 | 0.000 |
| Cc1csc(/N=C\n2cncn2)n1 | 0.261 |